Calculated effects of one substituent (isolated molecules, 298.15 K, ±0.5 kcal/mol):

**Bond dissociation enthalpy**

substituent: molecule, product, bond dissociation enthalpy (kcal/mol)
- ethyl: C#CCNC(=O)c1cccc(CC)c1, C#CC[N]C(=O)c1cccc(CC)c1 + [H], 107.0
- tert-butyl: C#CCNC(=O)c1cccc(C(C)(C)C)c1, C#CC[N]C(=O)c1cccc(C(C)(C)C)c1 + [H], 107.0
- dimethylamino: C#CCNC(=O)c1cccc(N(C)C)c1, C#CC[N]C(=O)c1cccc(N(C)C)c1 + [H], 107.0
- phenyl: C#CCNC(=O)c1cccc(-c2ccccc2)c1, C#CC[N]C(=O)c1cccc(-c2ccccc2)c1 + [H], 107.0
- methyl: C#CCNC(=O)c1cccc(C)c1, C#CC[N]C(=O)c1cccc(C)c1 + [H], 107.0
- isopropyl: C#CCNC(=O)c1cccc(C(C)C)c1, C#CC[N]C(=O)c1cccc(C(C)C)c1 + [H], 107.0
- H: C#CCNC(=O)c1ccccc1, C#CC[N]C(=O)c1ccccc1 + [H], 107.0
- cyclopropyl: C#CCNC(=O)c1cccc(C2CC2)c1, C#CC[N]C(=O)c1cccc(C2CC2)c1 + [H], 107.0
- vinyl: C#CCNC(=O)c1cccc(C=C)c1, C#CC[N]C(=O)c1cccc(C=C)c1 + [H], 107.1
- hydroxymethyl: C#CCNC(=O)c1cccc(CO)c1, C#CC[N]C(=O)c1cccc(CO)c1 + [H], 107.1
- methoxy: C#CCNC(=O)c1cccc(OC)c1, C#CC[N]C(=O)c1cccc(OC)c1 + [H], 107.1
- amino: C#CCNC(=O)c1cccc(N)c1, C#CC[N]C(=O)c1cccc(N)c1 + [H], 107.1
- mercapto: C#CCNC(=O)c1cccc(S)c1, C#CC[N]C(=O)c1cccc(S)c1 + [H], 107.2
- fluoro: C#CCNC(=O)c1cccc(F)c1, C#CC[N]C(=O)c1cccc(F)c1 + [H], 107.2
- methylthio: C#CCNC(=O)c1cccc(SC)c1, C#CC[N]C(=O)c1cccc(SC)c1 + [H], 107.2
- aminomethyl: C#CCNC(=O)c1cccc(CN)c1, C#CC[N]C(=O)c1cccc(CN)c1 + [H], 107.2
- bromo: C#CCNC(=O)c1cccc(Br)c1, C#CC[N]C(=O)c1cccc(Br)c1 + [H], 107.3
- hydroxy: C#CCNC(=O)c1cccc(O)c1, C#CC[N]C(=O)c1cccc(O)c1 + [H], 107.3
- acetyl: C#CCNC(=O)c1cccc(C(C)=O)c1, C#CC[N]C(=O)c1cccc(C(C)=O)c1 + [H], 107.3
- ethynyl: C#CCNC(=O)c1cccc(C#C)c1, C#CC[N]C(=O)c1cccc(C#C)c1 + [H], 107.3
- acetamido: C#CCNC(=O)c1cccc(NC(C)=O)c1, C#CC[N]C(=O)c1cccc(NC(C)=O)c1 + [H], 107.3
- carbamoyl: C#CCNC(=O)c1cccc(C(N)=O)c1, C#CC[N]C(=O)c1cccc(C(N)=O)c1 + [H], 107.3
- chloro: C#CCNC(=O)c1cccc(Cl)c1, C#CC[N]C(=O)c1cccc(Cl)c1 + [H], 107.4
- trifluoromethyl: C#CCNC(=O)c1cccc(C(F)(F)F)c1, C#CC[N]C(=O)c1cccc(C(F)(F)F)c1 + [H], 107.4
- formyl: C#CCNC(=O)c1cccc(C=O)c1, C#CC[N]C(=O)c1cccc(C=O)c1 + [H], 107.5
- cyano: C#CCNC(=O)c1cccc(C#N)c1, C#CC[N]C(=O)c1cccc(C#N)c1 + [H], 107.5
- acetoxy: C#CCNC(=O)c1cccc(OC(C)=O)c1, C#CC[N]C(=O)c1cccc(OC(C)=O)c1 + [H], 107.5
- methoxycarbonyl: C#CCNC(=O)c1cccc(C(=O)OC)c1, C#CC[N]C(=O)c1cccc(C(=O)OC)c1 + [H], 107.6
- carboxy: C#CCNC(=O)c1cccc(C(=O)O)c1, C#CC[N]C(=O)c1cccc(C(=O)O)c1 + [H], 107.6
- nitro: C#CCNC(=O)c1cccc([N+](=O)[O-])c1, C#CC[N]C(=O)c1cccc([N+](=O)[O-])c1 + [H], 107.8
- methylsulfonyl: C#CCNC(=O)c1cccc(S(C)(=O)=O)c1, C#CC[N]C(=O)c1cccc(S(C)(=O)=O)c1 + [H], 107.8

**Deprotonation enthalpy**

substituent: molecule, product, deprotonation enthalpy (kcal/mol)
- chloro: OCC(CCl)C1CCC1, [O-]CC(CCl)C1CCC1, 367.7
- 2-thienyl: OCC(Cc1cccs1)C1CCC1, [O-]CC(Cc1cccs1)C1CCC1, 368.4
- 4-methylphenyl: Cc1ccc(CC(CO)C2CCC2)cc1, Cc1ccc(CC(C[O-])C2CCC2)cc1, 368.5
- dimethylphosphino: CP(C)CC(CO)C1CCC1, CP(C)CC(C[O-])C1CCC1, 368.8
- cyclobutyl: OCC(CC1CCC1)C1CCC1, [O-]CC(CC1CCC1)C1CCC1, 371.9
- isopropenyl: C=C(C)CC(CO)C1CCC1, C=C(C)CC(C[O-])C1CCC1, 373.2
- H: CC(CO)C1CCC1, CC(C[O-])C1CCC1, 374.3

- trifluoromethyl: C[Si](C)(C)CC(=O)CC(O)C(F)(F)F, C[Si](C)(C)[CH-]C(=O)CC(O)C(F)(F)F, 341.9
- chloromethyl: C[Si](C)(C)CC(=O)CC(O)CCl, C[Si](C)(C)[CH-]C(=O)CC(O)CCl, 343.3
- hydroxymethyl: C[Si](C)(C)CC(=O)CC(O)CO, C[Si](C)(C)[CH-]C(=O)CC(O)CO, 343.7
- formyl: C[Si](C)(C)CC(=O)CC(O)C=O, C[Si](C)(C)[CH-]C(=O)CC(O)C=O, 344.0
- vinyl: C=CC(O)CC(=O)C[Si](C)(C)C, C=CC(O)CC(=O)[CH-][Si](C)(C)C, 346.7
- benzyl: C[Si](C)(C)CC(=O)CC(O)Cc1ccccc1, C[Si](C)(C)[CH-]C(=O)CC(O)Cc1ccccc1, 347.6
- H: C[Si](C)(C)CC(=O)CCO, C[Si](C)(C)[CH-]C(=O)CCO, 348.4